**Dissociation curves, computed (isolated molecules, molecules kept rigid in the shapes that they have in contact, zero with the same shapes far apart, ±0.1 kcal/mol)**

N/C=C/CCO and Fc1ccccc1, H···F:

distance (Å)  interaction energy (kcal/mol)
1.69          -2.4
1.89          -4.8
2.09          -5.3
2.29          -5.0
2.49          -4.4
2.79          -3.5
3.09          -2.6
3.59          -1.6
4.09          -1.0
5.09          -0.4
6.09          -0.1
8.09          0.0

O/C=C/CBr and c1ccncc1, Br···H:

distance (Å)  interaction energy (kcal/mol)
2.61          -3.5
2.81          -5.1
3.01          -5.5
3.21          -5.3
3.41          -4.8
3.71          -3.9
4.01          -3.1
4.51          -2.0
5.01          -1.3
6.01          -0.6
7.01          -0.3
9.01          -0.1

C[SiH2][S@@](C)=O and C#C, Si···C:

distance (Å)  interaction energy (kcal/mol)
3.56          -4.0
3.76          -5.3
3.96          -5.6
4.16          -5.4
4.36          -4.9
4.66          -4.0
4.96          -3.1
5.46          -2.0
5.96          -1.3
6.96          -0.6
7.96          -0.3
9.96          -0.1

OCCC(Cl)Cl and OC=O, O···H:

distance (Å)  interaction energy (kcal/mol)
1.36          -1.4
1.56          -8.2
1.76          -9.7
1.96          -8.9
2.16          -7.5
2.46          -5.4
2.76          -3.7
3.26          -1.9
3.76          -1.0
4.76          -0.3
5.76          -0.1
7.76          0.0

C=C(Cl)C1CC1 and Br, Cl···Br:

distance (Å)  interaction energy (kcal/mol)
3.54          -2.2
3.74          -3.4
3.94          -3.7
4.14          -3.5
4.34          -3.1
4.64          -2.5
4.94          -1.9
5.44          -1.2
5.94          -0.7
6.94          -0.3
7.94          -0.1
9.94          0.0

C=C[C@@H]1C[C@@H]1Br and CO, Br···C:

distance (Å)  interaction energy (kcal/mol)
3.85          -2.4
4.05          -3.9
4.25          -4.3
4.45          -4.1
4.65          -3.7
4.95          -3.0
5.25          -2.3
5.75          -1.5
6.25          -1.0
7.25          -0.5
8.25          -0.3
10.25         -0.1